# Enthalpies of homolysis (calculated, isolated molecules, 298.15 K, machine-learned potential, ±0.5 kcal/mol)

## CC(=O)Nc1ccc(C#N)o1

bond: radicals formed; enthalpy of homolysis (kcal/mol)
C-C: [CH3] + N#Cc1ccc(N[C]=O)o1; 90.5
C-N: C[C]=O + N#Cc1ccc([NH])o1; 72.8
C-N: CC([NH])=O + N#Cc1cc[c]o1; 118.9
C-C: CC(=O)Nc1cc[c]o1 + [C]#N; 140.4
C-H: [CH2]C(=O)Nc1ccc(C#N)o1 + [H]; 97.8
N-H: CC(=O)[N]c1ccc(C#N)o1 + [H]; 88.2
C-H: CC(=O)Nc1[c]cc(C#N)o1 + [H]; 122.2
C-H: CC(=O)Nc1c[c]c(C#N)o1 + [H]; 120.8

## C=CC(B(O)O)S(C)=O

C-C: [CH]=C + CS(=O)[CH]B(O)O; 93.9
C-B: C=C[CH]S(C)=O + O[B]O; 94.4
B-O: C=CC([B]O)S(C)=O + [OH]; 156.2
C-S: C=C[CH]B(O)O + C[S]=O; 41.9
C-S: C=CC([S]=O)B(O)O + [CH3]; 57.1
C-H: [CH]=CC(B(O)O)S(C)=O + [H]; 111.9
C-H: C=[C]C(B(O)O)S(C)=O + [H]; 108.2
C-H: C=C[C](B(O)O)S(C)=O + [H]; 82.1
O-H: C=CC(B([O])O)S(C)=O + [H]; 120.3
C-H: [CH2]S(=O)C(C=C)B(O)O + [H]; 101.9